# Bond dissociation enthalpy by substituent, calculated (gas phase, 298.15 K, machine-learned potential, ±0.5 kcal/mol)

substituent: molecule; product; bond dissociation enthalpy (kcal/mol)
- 4-pyridyl: CC(N)(O)Cc1ccncc1; C[C](N)O + [CH2]c1ccncc1; 75.6
- methyl: CCC(C)(N)O; [CH2]C + C[C](N)O; 84.8
- cyano: CC(N)(O)CC#N; C[C](N)O + [CH2]C#N; 80.8
- 2-oxopropyl: CC(=O)CCC(C)(N)O; [CH2]CC(C)=O + C[C](N)O; 87.8
- hydroxy: CC(N)(O)CO; C[C](N)O + [CH2]O; 85.6
- ethynyl: C#CCC(C)(N)O; C#C[CH2] + C[C](N)O; 77.0
- carboxy: CC(N)(O)CC(=O)O; C[C](N)O + [CH2]C(=O)O; 85.0
- H: CC(C)(N)O; [CH3] + C[C](N)O; 86.3
- phenyl: CC(N)(O)Cc1ccccc1; C[C](N)O + [CH2]c1ccccc1; 75.8

- cyclopropyl: N#Cc1ccc(C2CC2)[nH]1; N#CC1=CC=C(C2CC2)[N]1 + [H]; 89.3
- carboxy: N#Cc1ccc(C(=O)O)[nH]1; N#CC1=CC=C(C(=O)O)[N]1 + [H]; 101.5
- formyl: N#Cc1ccc(C=O)[nH]1; N#CC1=CC=C(C=O)[N]1 + [H]; 99.3
- methylthio: CSc1ccc(C#N)[nH]1; CSC1=CC=C(C#N)[N]1 + [H]; 86.5
- isopropyl: CC(C)c1ccc(C#N)[nH]1; CC(C)C1=CC=C(C#N)[N]1 + [H]; 93.0
- trifluoromethyl: N#Cc1ccc(C(F)(F)F)[nH]1; N#CC1=CC=C(C(F)(F)F)[N]1 + [H]; 98.1
- H: N#Cc1ccc[nH]1; N#CC1=CC=C[N]1 + [H]; 96.6
- amino: N#Cc1ccc(N)[nH]1; N#CC1=CC=C(N)[N]1 + [H]; 79.2
- nitro: N#Cc1ccc([N+](=O)[O-])[nH]1; N#CC1=CC=C([N+](=O)[O-])[N]1 + [H]; 100.3
- dimethylamino: CN(C)c1ccc(C#N)[nH]1; CN(C)C1=CC=C(C#N)[N]1 + [H]; 76.4
- ethyl: CCc1ccc(C#N)[nH]1; CCC1=CC=C(C#N)[N]1 + [H]; 93.1
- tert-butyl: CC(C)(C)c1ccc(C#N)[nH]1; CC(C)(C)C1=CC=C(C#N)[N]1 + [H]; 93.0
- acetamido: CC(=O)Nc1ccc(C#N)[nH]1; CC(=O)NC1=CC=C(C#N)[N]1 + [H]; 86.6
- methylsulfonyl: CS(=O)(=O)c1ccc(C#N)[nH]1; CS(=O)(=O)C1=CC=C(C#N)[N]1 + [H]; 98.1
- acetoxy: CC(=O)Oc1ccc(C#N)[nH]1; CC(=O)OC1=CC=C(C#N)[N]1 + [H]; 90.1
- hydroxymethyl: N#Cc1ccc(CO)[nH]1; N#CC1=CC=C(CO)[N]1 + [H]; 93.0
- bromo: N#Cc1ccc(Br)[nH]1; N#CC1=CC=C(Br)[N]1 + [H]; 91.8
- cyano: N#Cc1ccc(C#N)[nH]1; N#CC1=CC=C(C#N)[N]1 + [H]; 97.4
- methoxycarbonyl: COC(=O)c1ccc(C#N)[nH]1; COC(=O)C1=CC=C(C#N)[N]1 + [H]; 101.1
- acetyl: CC(=O)c1ccc(C#N)[nH]1; CC(=O)C1=CC=C(C#N)[N]1 + [H]; 98.7